Geometry and vibrations (calculated, gas phase, Å, at the energy minimum):

COC(=O)[C@H](O)C(=O)OCCc1ccccc1, C12H14O5

Vibrational wavenumbers, cm⁻¹: 17, 31, 46, 60, 75, 94, 117, 132, 152, 195, 221, 239, 265, 298, 332, 358, 367, 378, 413, 427, 495, 501, 582, 623, 628, 704, 713, 758, 762, 779, 836, 862, 864, 930, 938, 950, 980, 990, 1008, 1018, 1026, 1041, 1050, 1071, 1115, 1163, 1172, 1188, 1200, 1202, 1226, 1231, 1243, 1273, 1297, 1312, 1334, 1361, 1381, 1384, 1419, 1451, 1479, 1485, 1493, 1497, 1498, 1508, 1534, 1633, 1655, 1787, 1813, 3048, 3068, 3081, 3092, 3114, 3147, 3155, 3163, 3177, 3184, 3186, 3195, 3206, 3754
Zero-point energy: 653 kJ/mol
Entropy at 298.15 K (vibrations below 60 cm^-1 counted as 60): 546.6 J/(mol K)
Rotational constants (GHz): 0.672, 0.392, 0.291

31
C12H14O5
H 2.569 0.227 -3.376
C -1.393 -1.961 0.161
H 3.838 1.364 -1.581
H 0.101 0.034 -3.201
C 0.667 0.530 -2.425
H -1.073 2.403 0.657
H 0.387 3.251 1.140
H 1.234 -3.583 -0.704
C 2.094 1.808 -0.417
C -1.964 -1.609 1.536
C 0.374 -2.977 -0.966
C 2.763 1.275 -1.511
H -1.481 -2.239 2.282
O -0.308 0.042 1.885
O -0.275 -2.678 0.278
O -3.342 -1.788 1.575
C 0.120 1.401 2.122
H -0.461 1.810 2.947
O -1.889 -1.615 -0.877
H 0.685 -2.056 -1.451
C 2.049 0.635 -2.520
C -1.619 -0.154 1.824
H -3.737 -0.910 1.513
C 0.001 1.063 -1.325
O -2.467 0.691 1.959
H 1.161 1.295 2.417
H 2.654 2.315 0.360
C -0.017 2.270 0.883
H -0.302 -3.524 -1.618
C 0.706 1.710 -0.312
H -1.075 0.971 -1.256

CO[C@H]1CCCC[C@H]1CO, C8H16O2

Vibrational wavenumbers, cm⁻¹: 49, 93, 146, 158, 197, 243, 267, 308, 327, 357, 411, 476, 494, 556, 633, 695, 786, 820, 863, 880, 908, 939, 979, 994, 1014, 1054, 1092, 1100, 1124, 1138, 1147, 1177, 1186, 1212, 1226, 1257, 1268, 1294, 1317, 1345, 1372, 1376, 1378, 1386, 1394, 1404, 1422, 1460, 1479, 1488, 1490, 1495, 1506, 1510, 1516, 1520, 2974, 2981, 3007, 3008, 3014, 3034, 3038, 3044, 3072, 3075, 3081, 3083, 3088, 3096, 3138, 3769
Zero-point energy: 623 kJ/mol
Entropy at 298.15 K (vibrations below 60 cm^-1 counted as 60): 413.7 J/(mol K)
Rotational constants (GHz): 1.573, 1.294, 0.857

26
C8H16O2
H 0.164 -1.828 0.632
H -2.204 -1.509 1.196
C -0.679 1.528 0.464
C 0.208 -0.819 0.202
H 1.042 2.083 1.631
H -2.827 0.094 1.591
H 1.453 -1.779 -2.024
C -2.205 -0.457 0.885
C 1.630 -0.277 0.308
C -0.779 0.081 0.943
H -1.364 2.145 1.049
H 1.472 1.190 -1.252
H -0.476 0.046 1.996
C 1.718 1.161 -0.188
H 0.800 3.078 0.205
H 2.740 1.529 -0.084
H -0.095 -1.985 -2.857
H 0.243 -2.909 -1.376
C 0.747 2.054 0.577
H 1.925 -0.324 1.360
H -2.163 -0.599 -1.024
H -1.012 1.586 -0.573
H 2.322 -0.922 -0.236
C 0.385 -1.950 -1.883
O -2.820 -0.312 -0.381
O -0.226 -0.903 -1.159

CO[C@H]1CCCC[C@@H]1CO, C8H16O2

Vibrational wavenumbers, cm⁻¹: 60, 78, 135, 170, 186, 233, 268, 306, 346, 357, 419, 474, 487, 516, 553, 565, 794, 849, 871, 890, 929, 964, 980, 1015, 1067, 1073, 1091, 1120, 1130, 1140, 1154, 1171, 1186, 1222, 1230, 1253, 1280, 1288, 1311, 1339, 1352, 1373, 1381, 1386, 1392, 1403, 1419, 1464, 1484, 1491, 1493, 1496, 1503, 1508, 1519, 1520, 2949, 2970, 3010, 3010, 3020, 3026, 3028, 3036, 3072, 3076, 3079, 3080, 3084, 3093, 3141, 3770
Zero-point energy: 623 kJ/mol
Entropy at 298.15 K (vibrations below 60 cm^-1 counted as 60): 417.8 J/(mol K)
Rotational constants (GHz): 1.656, 1.149, 0.727

26
C8H16O2
H -0.684 0.488 -2.711
H -1.308 1.596 -0.442
H 2.962 -0.719 -0.697
H 1.119 1.024 -0.903
H -0.448 -0.109 3.155
C -0.424 0.922 2.789
H -0.281 -0.870 1.013
H 1.285 -0.961 -2.368
C -1.455 0.589 -0.043
H -2.099 -1.345 -0.730
C -0.818 -0.481 -2.222
O 2.937 0.524 0.887
O 0.315 1.012 1.588
H -1.448 1.277 2.664
H 2.255 0.916 1.443
H -2.227 0.652 0.724
C 0.506 -0.916 -1.605
C 0.958 0.024 -0.487
C -0.140 0.126 0.566
H 0.078 1.550 3.519
H 2.094 -1.365 0.695
C 2.277 -0.454 0.108
C -1.898 -0.357 -1.155
H -2.833 -0.006 -1.593
H -1.125 -1.187 -2.994
H 0.402 -1.929 -1.201